**Calculated geometry (gas phase, Å, at the energy minimum)**

20
C9H9NO
H -1.5883 0.9358 -1.0498
H -0.3289 0.7166 2.2769
C -1.4023 1.7186 0.7079
O -2.1426 1.4560 -0.4581
C 2.1329 -0.8471 -0.5449
N 0.6036 3.3606 0.2258
C -0.2852 2.6506 0.4323
H 3.1929 -0.6483 -0.6109
H 2.1627 -2.3761 -2.0526
H -2.0854 2.2259 1.3873
H -1.6501 -1.5580 -0.2825
C 1.5539 -1.8178 -1.3559
H -0.2657 -2.8261 -1.8867
C -0.0190 -0.3731 0.4523
C -0.5903 -1.3518 -0.3630
C 0.1904 -2.0700 -1.2637
C -0.8808 0.4391 1.3786
H -1.7559 -0.1358 1.6802
C 1.3517 -0.1289 0.3520
H 1.8063 0.6299 0.9749
SMILES: N#C[C@@H](O)Cc1ccccc1

29
C14H12N2O
C -0.4783 1.5143 -0.5479
C 0.0185 2.8164 -0.5534
C -0.0767 -2.3768 1.9889
C 0.5328 -1.7130 0.9294
H 0.3575 3.2661 0.3699
H 0.8095 -4.4150 -1.0860
H 1.3424 -1.9952 -1.0483
C -0.9498 0.9611 -1.7403
H -0.3902 3.5618 -3.8371
C 0.7735 -0.2363 0.9470
H -1.2825 1.2510 -3.8373
N 0.8764 0.3999 2.2594
C -0.3325 -3.7374 1.8693
C -0.4790 0.6784 0.6922
H -1.3478 -0.0463 -1.7384
H -0.8077 -4.2732 2.6808
C 0.0493 3.5492 -1.7363
C -0.1041 1.3326 2.0353
C 0.8617 -2.4600 -0.1975
H 1.5923 0.0279 0.2764
C -0.4124 2.9889 -2.9211
H 0.4278 4.5614 -1.7273
O -0.4780 2.2855 2.6625
N -0.0275 -4.4623 0.7899
C 0.5622 -3.8165 -0.2188
C -0.9138 1.6908 -2.9214
H 1.6213 0.3933 2.9371
H -0.3457 -1.8464 2.8917
H -1.3989 0.1000 0.7811
SMILES: O=C1N[C@@H](c2ccncc2)[C@@H]1c1ccccc1

30
C11H13N3O2S
H 0.0297 0.2382 -2.9076
C 0.8517 -4.1173 -0.3989
H 0.5775 -4.1869 0.6465
H -0.7399 2.3264 3.0536
C -0.5875 1.7534 2.1467
O -1.9123 4.3212 -0.4692
H 1.5331 -5.1827 -2.1284
C 0.0127 4.9797 1.1377
H -0.9602 -1.0695 -2.8551
N 0.3956 -1.7363 -0.4041
H 2.1970 -5.7689 -0.6017
C 1.3039 -5.3670 -1.0807
C -0.2934 0.3635 -0.1902
H 0.7117 4.7990 0.3265
H 0.5361 -6.1386 -1.0263
O -2.3136 4.2342 1.9880
H 0.7164 -2.2151 1.6648
C 0.4021 -1.4796 0.9497
S -1.4539 4.0322 0.8591
C -0.0111 -0.1758 1.1166
H 1.0033 -2.8230 -2.0731
C -0.8863 2.3729 0.8865
N -0.1586 0.5267 2.2802
N -0.0919 -0.6812 -2.5113
C 0.7754 -2.9443 -1.0244
C -0.0302 -0.6414 -1.1109
C -0.7479 1.6911 -0.2920
H 0.4387 4.6995 2.0971
H -0.3016 6.0211 1.1518
H -0.9965 2.1684 -1.2310
SMILES: C/C=C/n1cc2ncc(S(C)(=O)=O)cc2c1N